## Bond lengths and angles, computed (isolated molecules, atoms numbered as in the SMILES, hydrogens last)

### C[C@H]1C[C@H](CCO)[C@H]2[C@H](Oc3ccno3)CCS[C@]2(P(C)C)N1

{"bond": "C1-C2", "length_angstrom": 1.516}
{"bond": "C2-C3", "length_angstrom": 1.516}
{"bond": "C3-C4", "length_angstrom": 1.543}
{"bond": "C4-C5", "length_angstrom": 1.538}
{"bond": "C5-C6", "length_angstrom": 1.519}
{"bond": "C6-O7", "length_angstrom": 1.420}
{"bond": "C4-C8", "length_angstrom": 1.549}
{"bond": "C8-C9", "length_angstrom": 1.540}
{"bond": "C9-O10", "length_angstrom": 1.449}
{"bond": "O10-C11", "length_angstrom": 1.324}
{"bond": "C11:C12", "length_angstrom": 1.361}
{"bond": "C12:C13", "length_angstrom": 1.414}
{"bond": "C13:N14", "length_angstrom": 1.309}
{"bond": "N14:O15", "length_angstrom": 1.415}
{"bond": "C9-C16", "length_angstrom": 1.520}
{"bond": "C16-C17", "length_angstrom": 1.520}
{"bond": "C17-S18", "length_angstrom": 1.809}
{"bond": "S18-C19", "length_angstrom": 1.847}
{"bond": "C19-P20", "length_angstrom": 1.902}
{"bond": "P20-C21", "length_angstrom": 1.834}
{"bond": "P20-C22", "length_angstrom": 1.831}
{"bond": "C19-N23", "length_angstrom": 1.455}
{"bond": "N23-C2", "length_angstrom": 1.458}
{"bond": "C19-C8", "length_angstrom": 1.558}
{"bond": "O15:C11", "length_angstrom": 1.337}
{"bond": "C1-H24", "length_angstrom": 1.089}
{"bond": "C1-H25", "length_angstrom": 1.090}
{"bond": "C1-H26", "length_angstrom": 1.091}
{"bond": "C2-H27", "length_angstrom": 1.101}
{"bond": "C3-H28", "length_angstrom": 1.091}
{"bond": "C3-H29", "length_angstrom": 1.090}
{"bond": "C4-H30", "length_angstrom": 1.091}
{"bond": "C5-H31", "length_angstrom": 1.097}
{"bond": "C5-H32", "length_angstrom": 1.087}
{"bond": "C6-H33", "length_angstrom": 1.094}
{"bond": "C6-H34", "length_angstrom": 1.089}
{"bond": "O7-H35", "length_angstrom": 0.959}
{"bond": "C8-H36", "length_angstrom": 1.096}
{"bond": "C9-H37", "length_angstrom": 1.089}
{"bond": "C12-H38", "length_angstrom": 1.073}
{"bond": "C13-H39", "length_angstrom": 1.078}
{"bond": "C16-H40", "length_angstrom": 1.092}
{"bond": "C16-H41", "length_angstrom": 1.091}
{"bond": "C17-H42", "length_angstrom": 1.088}
{"bond": "C17-H43", "length_angstrom": 1.089}
{"bond": "C21-H44", "length_angstrom": 1.091}
{"bond": "C21-H45", "length_angstrom": 1.089}
{"bond": "C21-H46", "length_angstrom": 1.090}
{"bond": "C22-H47", "length_angstrom": 1.090}
{"bond": "C22-H48", "length_angstrom": 1.088}
{"bond": "C22-H49", "length_angstrom": 1.090}
{"bond": "N23-H50", "length_angstrom": 1.011}

{"angle": "C1-C2-C3", "value_degrees": 111.8}
{"angle": "C1-C2-N23", "value_degrees": 108.4}
{"angle": "C3-C2-N23", "value_degrees": 106.4}
{"angle": "C2-C3-C4", "value_degrees": 111.7}
{"angle": "C3-C4-C5", "value_degrees": 108.1}
{"angle": "C3-C4-C8", "value_degrees": 111.1}
{"angle": "C5-C4-C8", "value_degrees": 110.3}
{"angle": "C4-C5-C6", "value_degrees": 111.6}
{"angle": "C5-C6-O7", "value_degrees": 112.5}
{"angle": "C4-C8-C9", "value_degrees": 115.9}
{"angle": "C4-C8-C19", "value_degrees": 115.2}
{"angle": "C9-C8-C19", "value_degrees": 108.1}
{"angle": "C8-C9-O10", "value_degrees": 112.4}
{"angle": "C8-C9-C16", "value_degrees": 111.8}

### C[C@H]1C[C@H](CCO)CCO1

{"bond": "C1-C2", "length_angstrom": 1.522}
{"bond": "C2-C3", "length_angstrom": 1.526}
{"bond": "C3-C4", "length_angstrom": 1.527}
{"bond": "C4-C5", "length_angstrom": 1.525}
{"bond": "C5-C6", "length_angstrom": 1.513}
{"bond": "C6-O7", "length_angstrom": 1.423}
{"bond": "C4-C8", "length_angstrom": 1.525}
{"bond": "C8-C9", "length_angstrom": 1.518}
{"bond": "C9-O10", "length_angstrom": 1.417}
{"bond": "O10-C2", "length_angstrom": 1.426}
{"bond": "C1-H11", "length_angstrom": 1.089}
{"bond": "C1-H12", "length_angstrom": 1.088}
{"bond": "C1-H13", "length_angstrom": 1.090}
{"bond": "C2-H14", "length_angstrom": 1.090}
{"bond": "C3-H15", "length_angstrom": 1.094}
{"bond": "C3-H16", "length_angstrom": 1.093}
{"bond": "C4-H17", "length_angstrom": 1.093}
{"bond": "C5-H18", "length_angstrom": 1.094}
{"bond": "C5-H19", "length_angstrom": 1.093}
{"bond": "C6-H20", "length_angstrom": 1.093}
{"bond": "C6-H21", "length_angstrom": 1.094}
{"bond": "O7-H22", "length_angstrom": 0.958}
{"bond": "C8-H23", "length_angstrom": 1.094}
{"bond": "C8-H24", "length_angstrom": 1.092}
{"bond": "C9-H25", "length_angstrom": 1.096}
{"bond": "C9-H26", "length_angstrom": 1.088}

{"angle": "C1-C2-C3", "value_degrees": 113.3}
{"angle": "C1-C2-O10", "value_degrees": 112.0}
{"angle": "C3-C2-O10", "value_degrees": 110.5}
{"angle": "C2-C3-C4", "value_degrees": 112.5}
{"angle": "C3-C4-C5", "value_degrees": 110.2}
{"angle": "C3-C4-C8", "value_degrees": 108.4}
{"angle": "C5-C4-C8", "value_degrees": 112.9}
{"angle": "C4-C5-C6", "value_degrees": 114.3}
{"angle": "C5-C6-O7", "value_degrees": 108.1}
{"angle": "C4-C8-C9", "value_degrees": 110.5}
{"angle": "C8-C9-O10", "value_degrees": 112.0}
{"angle": "C9-O10-C2", "value_degrees": 113.6}

### C[C@H]1C[C@@H](CCOCCO)C[C@](CO)(C(=O)O)C1

{"bond": "C1-C2", "length_angstrom": 1.521}
{"bond": "C2-C3", "length_angstrom": 1.524}
{"bond": "C3-C4", "length_angstrom": 1.526}
{"bond": "C4-C5", "length_angstrom": 1.527}
{"bond": "C5-C6", "length_angstrom": 1.523}
{"bond": "C6-O7", "length_angstrom": 1.416}
{"bond": "O7-C8", "length_angstrom": 1.413}
{"bond": "C8-C9", "length_angstrom": 1.508}
{"bond": "C9-O10", "length_angstrom": 1.414}
{"bond": "C4-C11", "length_angstrom": 1.528}
{"bond": "C11-C12", "length_angstrom": 1.532}
{"bond": "C12-C13", "length_angstrom": 1.527}
{"bond": "C13-O14", "length_angstrom": 1.419}
{"bond": "C12-C15", "length_angstrom": 1.524}
{"bond": "C15=O16", "length_angstrom": 1.205}
{"bond": "C15-O17", "length_angstrom": 1.346}
{"bond": "C12-C18", "length_angstrom": 1.533}
{"bond": "C18-C2", "length_angstrom": 1.524}
{"bond": "C1-H19", "length_angstrom": 1.090}
{"bond": "C1-H20", "length_angstrom": 1.090}
{"bond": "C1-H21", "length_angstrom": 1.092}
{"bond": "C2-H22", "length_angstrom": 1.096}
{"bond": "C3-H23", "length_angstrom": 1.094}
{"bond": "C3-H24", "length_angstrom": 1.098}
{"bond": "C4-H25", "length_angstrom": 1.094}
{"bond": "C5-H26", "length_angstrom": 1.093}
{"bond": "C5-H27", "length_angstrom": 1.095}
{"bond": "C6-H28", "length_angstrom": 1.088}
{"bond": "C6-H29", "length_angstrom": 1.096}
{"bond": "C8-H30", "length_angstrom": 1.094}
{"bond": "C8-H31", "length_angstrom": 1.096}
{"bond": "C9-H32", "length_angstrom": 1.089}
{"bond": "C9-H33", "length_angstrom": 1.094}
{"bond": "O10-H34", "length_angstrom": 0.964}
{"bond": "C11-H35", "length_angstrom": 1.088}
{"bond": "C11-H36", "length_angstrom": 1.097}
{"bond": "C13-H37", "length_angstrom": 1.092}
{"bond": "C13-H38", "length_angstrom": 1.094}
{"bond": "O14-H39", "length_angstrom": 0.958}
{"bond": "O17-H40", "length_angstrom": 0.967}
{"bond": "C18-H41", "length_angstrom": 1.096}
{"bond": "C18-H42", "length_angstrom": 1.091}

{"angle": "C1-C2-C3", "value_degrees": 111.5}
{"angle": "C1-C2-C18", "value_degrees": 110.7}
{"angle": "C3-C2-C18", "value_degrees": 109.6}
{"angle": "C2-C3-C4", "value_degrees": 112.6}
{"angle": "C3-C4-C5", "value_degrees": 109.9}
{"angle": "C3-C4-C11", "value_degrees": 110.7}
{"angle": "C5-C4-C11", "value_degrees": 111.8}
{"angle": "C4-C5-C6", "value_degrees": 114.5}
{"angle": "C5-C6-O7", "value_degrees": 113.7}
{"angle": "C6-O7-C8", "value_degrees": 114.3}
{"angle": "O7-C8-C9", "value_degrees": 105.9}
{"angle": "C8-C9-O10", "value_degrees": 110.6}
{"angle": "C4-C11-C12", "value_degrees": 113.8}
{"angle": "C11-C12-C13", "value_degrees": 110.2}

### C[C@H]1C[C@@H](CCOCCO)C[C@@](CO)(C(=O)O)C1

{"bond": "C1-C2", "length_angstrom": 1.522}
{"bond": "C2-C3", "length_angstrom": 1.524}
{"bond": "C3-C4", "length_angstrom": 1.526}
{"bond": "C4-C5", "length_angstrom": 1.526}
{"bond": "C5-C6", "length_angstrom": 1.513}
{"bond": "C6-O7", "length_angstrom": 1.418}
{"bond": "O7-C8", "length_angstrom": 1.419}
{"bond": "C8-C9", "length_angstrom": 1.514}
{"bond": "C9-O10", "length_angstrom": 1.414}
{"bond": "C4-C11", "length_angstrom": 1.528}
{"bond": "C11-C12", "length_angstrom": 1.540}
{"bond": "C12-C13", "length_angstrom": 1.534}
{"bond": "C13-O14", "length_angstrom": 1.411}
{"bond": "C12-C15", "length_angstrom": 1.516}
{"bond": "C15=O16", "length_angstrom": 1.209}
{"bond": "C15-O17", "length_angstrom": 1.346}
{"bond": "C12-C18", "length_angstrom": 1.538}
{"bond": "C18-C2", "length_angstrom": 1.527}
{"bond": "C1-H19", "length_angstrom": 1.090}
{"bond": "C1-H20", "length_angstrom": 1.091}
{"bond": "C1-H21", "length_angstrom": 1.090}
{"bond": "C2-H22", "length_angstrom": 1.094}
{"bond": "C3-H23", "length_angstrom": 1.097}
{"bond": "C3-H24", "length_angstrom": 1.093}
{"bond": "C4-H25", "length_angstrom": 1.095}
{"bond": "C5-H26", "length_angstrom": 1.094}
{"bond": "C5-H27", "length_angstrom": 1.092}
{"bond": "C6-H28", "length_angstrom": 1.097}
{"bond": "C6-H29", "length_angstrom": 1.094}
{"bond": "C8-H30", "length_angstrom": 1.095}
{"bond": "C8-H31", "length_angstrom": 1.089}
{"bond": "C9-H32", "length_angstrom": 1.095}
{"bond": "C9-H33", "length_angstrom": 1.089}
{"bond": "O10-H34", "length_angstrom": 0.962}
{"bond": "C11-H35", "length_angstrom": 1.093}
{"bond": "C11-H36", "length_angstrom": 1.090}
{"bond": "C13-H37", "length_angstrom": 1.087}
{"bond": "C13-H38", "length_angstrom": 1.094}
{"bond": "O14-H39", "length_angstrom": 0.962}
{"bond": "O17-H40", "length_angstrom": 0.966}
{"bond": "C18-H41", "length_angstrom": 1.094}
{"bond": "C18-H42", "length_angstrom": 1.092}

{"angle": "C1-C2-C3", "value_degrees": 111.2}
{"angle": "C1-C2-C18", "value_degrees": 110.2}
{"angle": "C3-C2-C18", "value_degrees": 110.1}
{"angle": "C2-C3-C4", "value_degrees": 113.0}
{"angle": "C3-C4-C5", "value_degrees": 110.1}
{"angle": "C3-C4-C11", "value_degrees": 109.9}
{"angle": "C5-C4-C11", "value_degrees": 111.6}
{"angle": "C4-C5-C6", "value_degrees": 114.0}
{"angle": "C5-C6-O7", "value_degrees": 107.7}
{"angle": "C6-O7-C8", "value_degrees": 113.3}
{"angle": "O7-C8-C9", "value_degrees": 110.7}
{"angle": "C8-C9-O10", "value_degrees": 110.5}
{"angle": "C4-C11-C12", "value_degrees": 112.7}
{"angle": "C11-C12-C13", "value_degrees": 111.4}

### C[C@H]1C[C@H](CCc2cnnnc2)[C@](C(N)=O)(C(F)(F)F)C1

{"bond": "C1-C2", "length_angstrom": 1.520}
{"bond": "C2-C3", "length_angstrom": 1.546}
{"bond": "C3-C4", "length_angstrom": 1.538}
{"bond": "C4-C5", "length_angstrom": 1.523}
{"bond": "C5-C6", "length_angstrom": 1.528}
{"bond": "C6-C7", "length_angstrom": 1.503}
{"bond": "C7:C8", "length_angstrom": 1.385}
{"bond": "C8:N9", "length_angstrom": 1.334}
{"bond": "N9:N10", "length_angstrom": 1.323}
{"bond": "N10:N11", "length_angstrom": 1.321}
{"bond": "N11:C12", "length_angstrom": 1.338}
{"bond": "C4-C13", "length_angstrom": 1.544}
{"bond": "C13-C14", "length_angstrom": 1.539}
{"bond": "C14-N15", "length_angstrom": 1.354}
{"bond": "C14=O16", "length_angstrom": 1.216}
{"bond": "C13-C17", "length_angstrom": 1.524}
{"bond": "C17-F18", "length_angstrom": 1.337}
{"bond": "C17-F19", "length_angstrom": 1.349}
{"bond": "C17-F20", "length_angstrom": 1.337}
{"bond": "C13-C21", "length_angstrom": 1.541}
{"bond": "C21-C2", "length_angstrom": 1.536}
{"bond": "C12:C7", "length_angstrom": 1.387}
{"bond": "C1-H22", "length_angstrom": 1.091}
{"bond": "C1-H23", "length_angstrom": 1.090}
{"bond": "C1-H24", "length_angstrom": 1.090}
{"bond": "C2-H25", "length_angstrom": 1.090}
{"bond": "C3-H26", "length_angstrom": 1.090}
{"bond": "C3-H27", "length_angstrom": 1.091}
{"bond": "C4-H28", "length_angstrom": 1.092}
{"bond": "C5-H29", "length_angstrom": 1.091}
{"bond": "C5-H30", "length_angstrom": 1.090}
{"bond": "C6-H31", "length_angstrom": 1.092}
{"bond": "C6-H32", "length_angstrom": 1.093}
{"bond": "C8-H33", "length_angstrom": 1.083}
{"bond": "C12-H34", "length_angstrom": 1.082}
{"bond": "N15-H35", "length_angstrom": 1.004}
{"bond": "N15-H36", "length_angstrom": 1.002}
{"bond": "C21-H37", "length_angstrom": 1.089}
{"bond": "C21-H38", "length_angstrom": 1.093}

{"angle": "C1-C2-C3", "value_degrees": 113.7}
{"angle": "C1-C2-C21", "value_degrees": 112.1}
{"angle": "C3-C2-C21", "value_degrees": 105.0}
{"angle": "C2-C3-C4", "value_degrees": 106.7}
{"angle": "C3-C4-C5", "value_degrees": 115.0}
{"angle": "C3-C4-C13", "value_degrees": 105.5}
{"angle": "C5-C4-C13", "value_degrees": 116.9}
{"angle": "C4-C5-C6", "value_degrees": 112.4}
{"angle": "C5-C6-C7", "value_degrees": 115.1}
{"angle": "C6-C7-C8", "value_degrees": 121.8}
{"angle": "C6-C7-C12", "value_degrees": 124.7}
{"angle": "C8-C7-C12", "value_degrees": 113.5}
{"angle": "C7-C8-N9", "value_degrees": 123.3}
{"angle": "C8-N9-N10", "value_degrees": 119.4}